Binding of pairs of molecules (computed, gas phase, best geometry found, against the relaxed molecules far apart, ±0.004 eV):

pair                        interaction energy (eV)
C=C=CC[SiH3] with N         -0.142
C#C/C=N/CF with N           -0.165
[C-]#N with c1ccc2ccccc2c1  -0.473

17
C=C=CC[SiH3] and N, interaction energy -0.142 eV
C -0.390 2.620 0.475
C 0.428 1.752 -0.066
C 1.241 0.876 -0.600
C 1.351 -0.561 -0.171
Si 0.464 -1.695 -1.374
H -1.399 2.743 0.103
H -0.075 3.248 1.297
H 1.854 1.199 -1.436
H 0.899 -0.707 0.809
H 2.401 -0.854 -0.114
H 1.078 -1.575 -2.715
H 0.559 -3.102 -0.937
H -0.956 -1.308 -1.485
N -1.629 -0.816 1.525
H -1.461 0.162 1.319
H -2.366 -1.123 0.905
H -2.000 -0.858 2.465

14
C#C/C=N/CF and N, interaction energy -0.165 eV
C -2.482 1.979 1.388
C -1.579 1.698 0.639
C -0.494 1.443 -0.261
N -0.119 0.250 -0.500
C 0.970 0.042 -1.396
F 1.512 1.210 -1.912
H -3.279 2.206 2.051
H -0.018 2.307 -0.716
H 1.753 -0.495 -0.867
H 0.615 -0.553 -2.237
N 0.994 -2.461 0.777
H 0.228 -1.806 0.671
H 0.621 -3.386 0.614
H 1.276 -2.432 1.748

20
[C-]#N and c1ccc2ccccc2c1, interaction energy -0.473 eV
C -1.521 -0.392 4.431
N -0.751 -1.051 3.833
C 1.473 -1.961 0.138
C 1.791 -1.660 -1.206
C 1.213 -0.586 -1.833
C 0.289 0.237 -1.142
C -0.330 1.355 -1.754
C -1.224 2.125 -1.054
C -1.539 1.814 0.289
C -0.955 0.740 0.913
C -0.028 -0.071 0.207
C 0.582 -1.186 0.838
H 1.938 -2.812 0.618
H 2.495 -2.283 -1.743
H 1.454 -0.353 -2.863
H -0.087 1.590 -2.784
H -1.692 2.976 -1.531
H -2.246 2.428 0.829
H -1.180 0.482 1.942
H 0.317 -1.392 1.871